**Geometry, computed (isolated molecules, Å, at the energy minimum)**

O=CN(C(=O)c1cccc2c1CCC2)c1ccoc1, C15H13NO3:

Rotational constants (GHz): 0.555, 0.331, 0.285

32
O=CN(C(=O)c1cccc2c1CCC2)c1ccoc1
C -1.48 -2.79 0.80
H -0.32 2.37 -2.60
H -2.21 3.13 -1.33
C 2.87 -2.07 -0.52
C 2.01 -0.21 0.72
C -0.48 -1.95 1.15
C -0.13 0.49 -1.55
H -0.65 -0.47 -1.56
C -0.04 1.01 -0.14
O -1.17 -3.47 -0.34
H -1.97 3.30 1.47
C -1.18 2.58 1.31
O 2.80 -3.11 -1.13
C -1.05 1.95 0.08
H -2.80 1.49 -1.07
H -0.46 -1.30 2.00
C -1.90 2.11 -1.16
H 3.78 -1.47 -0.42
H -1.51 1.18 -3.12
C -0.97 1.57 -2.26
C 0.06 -3.05 -0.73
C 0.52 -2.11 0.14
H 0.47 -3.51 -1.60
O 3.13 0.08 1.10
H -2.43 -3.02 1.24
H -0.34 2.80 3.27
C -0.26 2.30 2.32
H 1.49 1.19 2.87
H 0.84 0.33 -2.02
N 1.78 -1.46 0.09
C 0.76 1.39 2.10
C 0.86 0.72 0.88

CN[C@@]1(OC)[C@@H](OC)[C@@]1(OCCC(=O)Oc1cncnn1)C(=O)O, C13H18N4O7:

Rotational constants (GHz): 0.397, 0.161, 0.142

42
CN[C@@]1(OC)[C@@H](OC)[C@@]1(OCCC(=O)Oc1cncnn1)C(=O)O
H 1.24 1.02 0.43
O 1.17 1.47 2.48
O -1.22 0.33 -0.06
H -0.05 -3.28 0.85
N 2.20 0.75 -5.26
C 0.39 -3.04 -1.25
H 1.57 3.26 1.51
H -2.38 -1.15 2.63
H 1.14 -2.73 3.77
C -0.08 -2.50 0.09
H -0.90 2.34 -0.51
O 1.11 -2.44 2.85
H -0.26 -3.86 -1.54
H 0.41 0.81 -1.94
H -0.07 3.11 2.20
H 1.34 3.33 3.27
H -1.17 0.94 3.09
C 0.26 -1.96 -2.28
H -2.54 1.93 0.04
C 0.72 0.81 1.37
H 1.73 2.73 -5.35
H 1.41 -3.39 -1.18
C -0.71 0.41 1.23
C 0.92 0.82 -2.89
C 1.49 -0.35 -3.41
C 0.37 -0.67 1.50
H -3.40 0.20 3.17
O 0.02 -0.78 3.88
N -1.65 0.81 2.21
O 1.49 -1.51 -2.68
C 0.46 -1.26 2.87
C -2.74 -0.15 2.37
O -0.76 -1.50 -2.69
C 0.99 2.88 2.35
H -1.09 -2.11 0.01
N 2.12 -0.40 -4.56
H -1.99 1.41 -1.57
C 1.64 1.83 -4.75
H -3.31 -0.21 1.45
N 1.00 1.94 -3.58
C -1.69 1.58 -0.54
O 0.81 -1.44 0.44

CN[C@@]1(OC)[C@@H](OC)[C@]1(OCCC(=O)Oc1cncnn1)C(=O)O, C13H18N4O7:

Rotational constants (GHz): 0.408, 0.181, 0.151

42
CN[C@@]1(OC)[C@@H](OC)[C@]1(OCCC(=O)Oc1cncnn1)C(=O)O
C -0.63 -1.69 -0.62
O -1.13 3.22 0.35
H -2.35 2.07 2.28
H 0.65 -3.78 -1.51
H -0.00 -2.85 -2.89
N -0.42 -0.63 -1.52
C -2.03 -2.37 1.47
O -1.17 -2.83 -1.17
C 2.44 -1.18 -0.03
H 0.50 -2.86 0.86
H -3.74 -2.54 2.19
C -1.65 -0.06 -2.07
C -1.01 0.39 2.34
H -1.61 -0.12 3.10
H -0.91 2.31 3.29
C 2.23 3.89 0.19
H -1.38 0.74 -2.76
H -2.19 -0.82 -2.62
H -2.30 0.35 -1.30
O -3.22 -1.82 1.80
H 2.19 -1.13 -1.09
C -0.26 -3.49 -2.05
C -1.29 1.88 2.36
N 1.37 1.97 -0.92
C -1.13 -1.39 0.80
C -0.62 2.56 1.21
N 2.09 2.31 -1.99
C 1.44 2.74 0.14
O -1.76 -3.52 1.70
H 2.85 -2.17 0.20
H 3.18 -0.42 0.21
C 0.30 -1.84 0.54
O 1.30 -0.91 0.77
H 2.27 4.50 1.07
H -0.77 -4.38 -2.40
O 0.75 2.34 1.25
N 2.95 4.23 -0.87
H 0.05 0.18 2.50
O -1.38 -0.05 1.04
C 2.83 3.41 -1.92
H 0.17 0.09 -1.12
H 3.39 3.65 -2.81

CN[C@@]1(OC)[C@H](OC)[C@@]1(OCCC(=O)Oc1cncnn1)C(=O)O, C13H18N4O7:

Rotational constants (GHz): 0.420, 0.160, 0.155

42
CN[C@@]1(OC)[C@H](OC)[C@@]1(OCCC(=O)Oc1cncnn1)C(=O)O
C -2.83 -2.23 0.67
O 0.03 1.56 -1.63
H 4.31 0.73 0.93
C -2.56 -1.67 1.92
O -2.24 -1.75 -0.48
C -3.86 -3.30 2.75
H -0.99 -0.76 -2.32
H 3.24 -0.45 1.69
H 3.76 0.96 2.60
O 2.62 1.04 -1.18
O -0.86 2.98 0.52
H 2.39 2.32 1.24
H -1.26 1.72 -3.14
C -0.51 1.71 0.77
C 0.87 -0.27 -0.12
H 3.50 2.36 -2.42
H 1.94 -2.62 -0.19
H 0.63 -0.71 0.84
H -1.99 2.02 -1.56
C 3.47 0.61 1.62
C -1.79 -0.06 -2.08
H -2.58 -0.18 -2.83
C 0.29 1.13 -0.35
O -0.80 1.14 1.79
C 2.01 -2.02 -1.11
N -3.58 -3.28 0.49
C -2.43 -0.43 -0.77
O -3.07 0.31 -0.08
H 1.95 -2.67 -1.97
H 2.95 -1.47 -1.12
N -4.12 -3.85 1.58
N 2.27 1.32 1.20
O 0.91 -1.12 -1.20
H -1.39 3.26 1.27
H 2.04 2.98 -1.61
H -4.31 -3.79 3.61
C 2.94 2.38 -1.49
H -1.94 -0.79 2.04
C 1.79 0.92 -0.07
H 3.58 2.83 -0.71
C -1.30 1.38 -2.11
N -3.09 -2.23 2.99

NC[C@@H](CO)c1ccccc1, C9H13NO:

Rotational constants (GHz): 2.353, 0.592, 0.578

24
NC[C@@H](CO)c1ccccc1
C 1.21 -1.45 -0.77
C -0.52 0.09 -1.80
C 0.79 1.99 1.91
H -1.48 -1.32 -2.94
H 1.48 2.82 1.97
C -0.14 -0.74 -0.58
H -1.65 -0.98 1.66
O 1.16 -2.48 -1.74
H -0.90 -1.52 -0.44
C 0.77 1.20 0.76
H 1.44 1.43 -0.05
H -0.05 2.33 3.86
C -0.11 0.12 0.66
H -1.62 0.42 3.69
H -0.75 -0.17 -3.82
N -0.65 -0.75 -3.00
H 1.97 -0.71 -1.02
C -0.07 1.72 2.97
C -0.97 -0.14 1.73
H 1.50 -1.92 0.17
H 0.26 0.82 -2.00
C -0.95 0.64 2.87
H -1.44 0.65 -1.58
H 0.72 -2.08 -2.51

CCN1C[C@H]2C[C@H](C(N)=O)C[C@H]2C1, C10H18N2O:

Rotational constants (GHz): 1.460, 0.467, 0.423

31
CCN1C[C@H]2C[C@H](C(N)=O)C[C@H]2C1
C -0.74 -0.06 1.54
C 1.08 -1.26 0.85
H 0.44 2.87 0.14
H 1.32 -1.70 1.84
C 0.30 1.01 1.24
H -0.58 -3.22 0.42
C 0.74 2.15 -2.34
H -2.97 -3.36 0.96
H 2.57 1.52 -0.59
C -2.53 -2.39 0.77
H -2.72 -2.11 -0.27
C 1.87 0.68 -0.63
H -3.02 -1.67 1.42
H 0.49 1.61 2.13
C -0.05 1.90 0.04
C 0.54 1.20 -1.18
H 2.32 -0.10 -1.25
H -1.76 0.27 1.33
H -0.69 -0.36 2.60
H -0.09 0.36 -1.46
H -0.84 -2.68 2.08
C 1.56 0.19 0.79
H -0.40 0.95 -3.58
N -0.37 -1.18 0.68
H 0.23 2.39 -4.30
C -1.03 -2.43 1.03
N 0.11 1.80 -3.50
H -1.12 2.08 -0.05
H 2.41 0.33 1.45
O 1.41 3.16 -2.25
H 1.52 -1.90 0.09